Calculated conformers of CO/C(C[S@](C)=O)=N\CBr (gas phase, atoms numbered as in the SMILES, hydrogens last, from a machine-learned potential, ±0.1 kcal/mol)

conformer	shape	ΔE (kcal/mol)
1	C1-O2-C3-C4 9°; O2-C3-C4-S5 81°; C3-C4-S5-C6 46°; C3-N8-C9-Br10 -81°	0.00
2	C1-O2-C3-C4 2°; O2-C3-C4-S5 87°; C3-C4-S5-C6 59°; C3-N8-C9-Br10 80°	0.75
3	C1-O2-C3-C4 0°; O2-C3-C4-S5 88°; C3-C4-S5-C6 57°; C3-N8-C9-Br10 -175°	1.84
4	C1-O2-C3-C4 -3°; O2-C3-C4-S5 -91°; C3-C4-S5-C6 -179°; C3-N8-C9-Br10 -81°	2.08